Computed bond lengths and angles (gas phase, atoms numbered as in the SMILES, hydrogens last)

**S=C(Nc1ccccc1)NC1CCC1**

bond,length (Å)
S1=C2,1.666
C2-N3,1.368
N3-C4,1.411
C4:C5,1.395
C5:C6,1.389
C6:C7,1.391
C7:C8,1.390
C8:C9,1.390
C2-N10,1.345
N10-C11,1.440
C11-C12,1.536
C12-C13,1.546
C13-C14,1.546
C9:C4,1.396
C14-C11,1.543

angle,value (degrees)
S1-C2-N3,120.0
S1-C2-N10,123.7
N3-C2-N10,116.3
C2-N3-C4,128.0
N3-C4-C5,119.1
N3-C4-C9,121.3
C5-C4-C9,119.6
C4-C5-C6,120.1
C5-C6-C7,120.3
C6-C7-C8,119.6
C7-C8-C9,120.5
C8-C9-C4,119.9
C2-N10-C11,123.5
N10-C11-C12,116.0

**C#CC#CC[Si](C)(C)C**

bond,length (Å)
C1#C2,1.210
C2-C3,1.371
C3#C4,1.213
C4-C5,1.450
C5-Si6,1.897
Si6-C7,1.866
Si6-C8,1.863
Si6-C9,1.863

angle,value (degrees)
C1-C2-C3,179.7
C2-C3-C4,179.3
C3-C4-C5,176.1
C4-C5-Si6,111.0
C5-Si6-C7,107.7
C5-Si6-C8,108.3
C5-Si6-C9,108.4
C7-Si6-C8,110.8
C7-Si6-C9,110.8
C8-Si6-C9,110.8